# Bond dissociation enthalpies (calculated, isolated molecules, 298.15 K, some bonds left out, ±1.8 kJ/mol)

## CC(=O)OC1CC1C#N

| bond | radicals formed | bond dissociation enthalpy (kJ/mol) |
| --- | --- | --- |
| C-C | [CH3] + N#CC1CC1O[C]=O | 401.8 |
| C-O | CC([O])=O + N#CC1[CH]C1 | 401.7 |
| C-C | CC(=O)OC1[CH]C1 + [C]#N | 540.6 |
| C-H | [CH2]C(=O)OC1CC1C#N + [H] | 414.8 |
| C-H | CC(=O)O[C]1CC1C#N + [H] | 448.3 |
| C-H | CC(=O)OC1[CH]C1C#N + [H] | 466.1 |
| C-H | CC(=O)OC1C[C]1C#N + [H] | 437.0 |

## CC(C)(C)C1CC1

| bond | radicals formed | bond dissociation enthalpy (kJ/mol) |
| --- | --- | --- |
| C-C | [CH3] + C[C](C)C1CC1 | 356.3 |
| C-C | C[C](C)C + [CH]1CC1 | 397.2 |
| C-H | [CH2]C(C)(C)C1CC1 + [H] | 429.0 |
| C-H | CC(C)(C)[C]1CC1 + [H] | 441.0 |
| C-H | CC(C)(C)C1[CH]C1 + [H] | 452.5 |

## CC(C)(C)C1CC1C#N

| bond | radicals formed | bond dissociation enthalpy (kJ/mol) |
| --- | --- | --- |
| C-C | [CH3] + C[C](C)C1CC1C#N | 357.1 |
| C-C | C[C](C)C + N#CC1[CH]C1 | 404.7 |
| C-C | CC(C)(C)C1[CH]C1 + [C]#N | 544.8 |
| C-H | [CH2]C(C)(C)C1CC1C#N + [H] | 425.6 |
| C-H | CC(C)(C)[C]1CC1C#N + [H] | 443.8 |
| C-H | CC(C)(C)C1[CH]C1C#N + [H] | 456.8 |
| C-H | CC(C)(C)C1C[C]1C#N + [H] | 428.4 |

## CC(C)C1CC1Cl

| bond | radicals formed | bond dissociation enthalpy (kJ/mol) |
| --- | --- | --- |
| C-C | [CH3] + C[CH]C1CC1Cl | 363.3 |
| C-C | C[CH]C + ClC1[CH]C1 | 406.0 |
| C-Cl | CC(C)C1[CH]C1 + [Cl] | 385.3 |
| C-H | [CH2]C(C)C1CC1Cl + [H] | 426.6 |
| C-H | C[C](C)C1CC1Cl + [H] | 400.8 |
| C-H | CC(C)[C]1CC1Cl + [H] | 440.2 |
| C-H | CC(C)C1[CH]C1Cl + [H] | 452.7 |
| C-H | CC(C)C1C[C]1Cl + [H] | 438.6 |

## CC(C)C1CC1N

| bond | radicals formed | bond dissociation enthalpy (kJ/mol) |
| --- | --- | --- |
| C-C | [CH3] + C[CH]C1CC1N | 362.6 |
| C-C | C[CH]C + NC1[CH]C1 | 408.8 |
| C-N | CC(C)C1[CH]C1 + [NH2] | 399.9 |
| C-H | [CH2]C(C)C1CC1N + [H] | 425.9 |
| C-H | C[C](C)C1CC1N + [H] | 400.6 |
| C-H | CC(C)[C]1CC1N + [H] | 446.7 |
| C-H | CC(C)C1[CH]C1N + [H] | 457.4 |
| C-H | CC(C)C1C[C]1N + [H] | 414.6 |
| N-H | CC(C)C1CC1[NH] + [H] | 398.7 |

## CC(C)C1CC1O

| bond | radicals formed | bond dissociation enthalpy (kJ/mol) |
| --- | --- | --- |
| C-C | [CH3] + C[CH]C1CC1O | 362.0 |
| C-C | C[CH]C + OC1[CH]C1 | 406.9 |
| C-O | CC(C)C1[CH]C1 + [OH] | 429.6 |
| C-H | [CH2]C(C)C1CC1O + [H] | 426.1 |
| C-H | C[C](C)C1CC1O + [H] | 400.6 |
| C-H | CC(C)[C]1CC1O + [H] | 444.6 |
| C-H | CC(C)C1[CH]C1O + [H] | 455.6 |
| C-H | CC(C)C1C[C]1O + [H] | 428.6 |
| O-H | CC(C)C1CC1[O] + [H] | 383.4 |